**Computed conformers (gas phase, atoms numbered as in the SMILES, hydrogens last, ±0.1 kcal/mol)**

**C#C[C@@]1(C)S[C@H](CO)CCN1/C=N/c1cccc(CC)c1/C=N/O**

conformer	shape	ΔE (kcal/mol)
1	S5-C6-C7-O8 67°; C6-C7-O8-H32 -55°; C10-N11-C12-N13 6°; C12-N13-C14-C15 -126°; C17-C18-C19-C20 87°	0.00
2	S5-C6-C7-O8 67°; C6-C7-O8-H32 -56°; C10-N11-C12-N13 7°; C12-N13-C14-C15 -48°; C17-C18-C19-C20 -9°	0.10
3	S5-C6-C7-O8 175°; C6-C7-O8-H32 78°; C10-N11-C12-N13 7°; C12-N13-C14-C15 -123°; C17-C18-C19-C20 88°	0.85
4	S5-C6-C7-O8 -67°; C6-C7-O8-H32 58°; C10-N11-C12-N13 -6°; C12-N13-C14-C15 46°; C17-C18-C19-C20 97°	1.50
5	S5-C6-C7-O8 -66°; C6-C7-O8-H32 65°; C10-N11-C12-N13 -179°; C12-N13-C14-C15 -48°; C17-C18-C19-C20 88°	3.53

**C#CCCOC(=S)CC1CCC1**

conformer	shape	ΔE (kcal/mol)
1	C2-C3-C4-O5 57°; C3-C4-O5-C6 81°; C4-O5-C6-S7 4°; O5-C6-C8-C9 71°; C6-C8-C9-C10 169°	0.00
2	C2-C3-C4-O5 -66°; C3-C4-O5-C6 175°; C4-O5-C6-S7 2°; O5-C6-C8-C9 83°; C6-C8-C9-C10 -69°	0.20
3	C2-C3-C4-O5 179°; C3-C4-O5-C6 177°; C4-O5-C6-S7 0°; O5-C6-C8-C9 73°; C6-C8-C9-C10 170°	0.29
4	C2-C3-C4-O5 179°; C3-C4-O5-C6 178°; C4-O5-C6-S7 1°; O5-C6-C8-C9 88°; C6-C8-C9-C10 -171°	0.29
5	C2-C3-C4-O5 176°; C3-C4-O5-C6 85°; C4-O5-C6-S7 2°; O5-C6-C8-C9 89°; C6-C8-C9-C10 -67°	0.30

**N/C=C\[C@@H]1C[C@H]1[N+](=O)[O-]**

conformer	shape	ΔE (kcal/mol)
1	H10-N1-C2-C3 -156°; C2-C3-C4-C5 134°; C5-C6-N7-O8 -160°	0.00
2	H10-N1-C2-C3 -23°; C2-C3-C4-C5 -51°; C5-C6-N7-O8 32°	0.42
3	H10-N1-C2-C3 -160°; C2-C3-C4-C5 38°; C5-C6-N7-O8 30°	3.80

**COC(=O)C(=O)CCC(=O)N(C)C**

conformer	shape	ΔE (kcal/mol)
1	C1-O2-C3-O4 -2°; O2-C3-C5-O6 23°; C3-C5-C7-C8 131°; C5-C7-C8-C9 -60°; C7-C8-C9-O10 4°	0.00
2	C1-O2-C3-O4 -2°; O2-C3-C5-O6 21°; C3-C5-C7-C8 132°; C5-C7-C8-C9 -60°; C7-C8-C9-O10 5°	0.01
3	C1-O2-C3-O4 -2°; O2-C3-C5-O6 21°; C3-C5-C7-C8 131°; C5-C7-C8-C9 -59°; C7-C8-C9-O10 6°	0.01
4	C1-O2-C3-O4 2°; O2-C3-C5-O6 -163°; C3-C5-C7-C8 128°; C5-C7-C8-C9 -60°; C7-C8-C9-O10 3°	1.57
5	C1-O2-C3-O4 0°; O2-C3-C5-O6 0°; C3-C5-C7-C8 179°; C5-C7-C8-C9 -180°; C7-C8-C9-O10 0°	1.80

**C[Si](C)(C)[C@@H]1NC[C@@H](Br)[C@H]2CCC[C@@]21/C=N/O**

conformer	shape	ΔE (kcal/mol)
1	C1-Si2-C5-N6 -34°; C13-C14-C15-N16 10°; C15-N16-O17-H40 -179°; Si2 on C5 axial; Br9 on C8 axial; C11 on C10 equatorial; C13 on C14 equatorial; C15 on C14 axial	0.00
2	C1-Si2-C5-N6 -62°; C13-C14-C15-N16 -5°; C15-N16-O17-H40 -180°	2.52